# Computed reaction enthalpies from bond strengths (gas phase, 298.15 K, bond dissociation enthalpies in kcal/mol, machine-learned potential, ±0.5 kcal/mol)

C=CCN=CCN(C)C + hydrogen bromide (Br) → C=CCBr + CN(C)CC=N: ΔH 1.3 kcal/mol
  broken: C-N in C=CCN=CCN(C)C 59.9, Br-H in hydrogen bromide (Br) 87.2
  formed: C-Br in C=CCBr 56.1, N-H in CN(C)CC=N 89.7